## Proton affinities, computed (gas phase, 298.15 K, ±0.03 eV)

### Nc1ccc(COCC2CCC2)cc1

ion formed: atom | proton affinity (eV)
[NH3+]c1ccc(COCC2CCC2)cc1: N | 9.249
Nc1ccc(C[OH+]CC2CCC2)cc1: O | 9.099

### O=C(Nc1c[nH]c(O)n1)NC12CCCCCC1CCCC2

Oc1nc(NC(=[OH+])NC23CCCCCC2CCCC3)c[nH]1: O | 10.107
O=C(Nc1c[nH]c(O)[nH+]1)NC12CCCCCC1CCCC2: N | 9.957
O=C(Nc1c[nH]c([OH2+])n1)NC12CCCCCC1CCCC2: O | 7.346

### C=CCC(=O)OCC(C)C

C=CCC(=[OH+])OCC(C)C: O | 8.896
C=CCC(=O)[OH+]CC(C)C: O | 7.974